Calculated deprotonation enthalpies (gas phase, 298.15 K, ±0.4 kcal/mol)

NN=CCF

{"ion_formed": "[NH-]N=CCF", "atom": "N", "deprotonation_enthalpy_kcal_per_mol": 363.2}

NN=CCO

{"ion_formed": "[NH-]N=CCO", "atom": "N", "deprotonation_enthalpy_kcal_per_mol": 363.5}
{"ion_formed": "NN=CC[O-]", "atom": "O", "deprotonation_enthalpy_kcal_per_mol": 364.5}

NN=CCl

{"ion_formed": "[NH-]N=CCl", "atom": "N", "deprotonation_enthalpy_kcal_per_mol": 365.6}

NN=CF

{"ion_formed": "[NH-]N=CF", "atom": "N", "deprotonation_enthalpy_kcal_per_mol": 374.3}

NN=CO

{"ion_formed": "NN=C[O-]", "atom": "O", "deprotonation_enthalpy_kcal_per_mol": 347.1}
{"ion_formed": "[NH-]N=CO", "atom": "N", "deprotonation_enthalpy_kcal_per_mol": 369.7}